Calculated geometry and vibrations (gas phase, Å, at the energy minimum)

CC(=O)O[C@H](Oc1ccccc1)c1ccccc1, C15H14O3:

32
CC(=O)O[C@H](Oc1ccccc1)c1ccccc1 C15H14O3
C 2.6278 -1.6160 1.7665
C 1.1924 -1.2271 1.5884
O 0.2615 -1.6811 2.2053
O 1.0719 -0.2893 0.6277
C -0.2604 0.1850 0.3359
O -0.3305 0.3633 -1.0380
C -0.3825 -0.7589 -1.8289
C -0.4276 -2.0630 -1.3481
C -0.4978 -3.1165 -2.2590
C -0.5180 -2.8803 -3.6255
C -0.4705 -1.5683 -4.0910
C -0.4021 -0.5100 -3.1991
C -0.4782 1.4989 1.0234
C -1.0854 1.5068 2.2754
C -1.2567 2.7067 2.9580
C -0.8219 3.8974 2.3884
C -0.2143 3.8880 1.1358
C -0.0397 2.6914 0.4526
H 2.7035 -2.3706 2.5407
H 3.0206 -1.9965 0.8258
H 3.2094 -0.7373 2.0367
H -0.9704 -0.5604 0.6890
H -0.4127 -2.2808 -0.2907
H -0.5350 -4.1293 -1.8834
H -0.5707 -3.7049 -4.3212
H -0.4883 -1.3681 -5.1529
H -0.3670 0.5143 -3.5407
H -1.4156 0.5745 2.7145
H -1.7313 2.7107 3.9288
H -0.9582 4.8309 2.9158
H 0.1217 4.8142 0.6914
H 0.4260 2.6764 -0.5219

Harmonic vibrations (cm^-1): 22, 33, 42, 52, 60, 75, 86, 154, 201, 230, 237, 291, 296, 344, 408, 420, 444, 515, 528, 573, 588, 606, 621, 631, 649, 664, 704, 710, 765, 775, 836, 841, 864, 898, 910, 934, 962, 971, 982, 994, 999, 1010, 1016, 1019, 1037, 1047, 1050, 1073, 1095, 1106, 1148, 1171, 1175, 1198, 1200, 1248, 1257, 1294, 1318, 1335, 1356, 1364, 1370, 1412, 1433, 1480, 1486, 1493, 1497, 1534, 1537, 1638, 1641, 1652, 1658, 1790, 3066, 3107, 3142, 3180, 3182, 3185, 3186, 3192, 3196, 3205, 3206, 3211, 3213, 3215
Zero-point energy: 160.9 kcal/mol
Entropy at 298.15 K (vibrations below 60 cm^-1 counted as 60): 539.2 J/(mol K)
Rotational constants (GHz): 0.696, 0.270, 0.216

CC(=O)O[C@H](c1ccccc1)C(C)C, C12H16O2:

30
CC(=O)O[C@H](c1ccccc1)C(C)C C12H16O2
C -1.6217 0.3308 -3.3753
C -0.7889 0.8099 -2.2240
O 0.1058 1.6119 -2.2968
O -1.1693 0.2121 -1.0777
C -0.3756 0.5326 0.0886
C 0.8837 -0.2924 0.0776
C 2.1293 0.3251 0.1258
C 3.2945 -0.4348 0.1470
C 3.2200 -1.8219 0.1093
C 1.9772 -2.4462 0.0476
C 0.8153 -1.6852 0.0335
C -1.2657 0.2879 1.3022
C -0.4906 0.5666 2.5845
C -2.5175 1.1538 1.2357
H -1.3641 -0.7052 -3.5894
H -2.6774 0.3646 -3.1179
H -1.4201 0.9443 -4.2459
H -0.1109 1.5900 0.0366
H 2.1841 1.4057 0.1330
H 4.2567 0.0559 0.1844
H 4.1237 -2.4147 0.1218
H 1.9156 -3.5250 0.0136
H -0.1493 -2.1729 -0.0188
H -1.5607 -0.7653 1.2883
H -1.1303 0.4078 3.4517
H 0.3832 -0.0753 2.6804
H -0.1520 1.6046 2.6066
H -3.1543 0.9679 2.0998
H -2.2460 2.2114 1.2426
H -3.0946 0.9559 0.3353

Harmonic vibrations (cm^-1): 32, 47, 54, 62, 83, 102, 137, 205, 235, 239, 242, 301, 328, 342, 408, 410, 434, 506, 555, 600, 626, 638, 671, 710, 775, 837, 859, 878, 927, 933, 939, 962, 982, 988, 1006, 1009, 1020, 1049, 1059, 1071, 1097, 1148, 1172, 1179, 1198, 1209, 1242, 1276, 1293, 1325, 1348, 1353, 1384, 1400, 1406, 1412, 1423, 1481, 1488, 1491, 1496, 1499, 1510, 1521, 1533, 1635, 1655, 1798, 3030, 3031, 3036, 3064, 3070, 3102, 3108, 3125, 3132, 3140, 3176, 3180, 3180, 3188, 3197, 3207
Zero-point energy: 160.4 kcal/mol
Entropy at 298.15 K (vibrations below 60 cm^-1 counted as 60): 506.4 J/(mol K)
Rotational constants (GHz): 0.846, 0.564, 0.415